## Conformers (calculated, gas phase, atoms numbered as in the SMILES, hydrogens last, ±0.004 eV)

### C=C(C)C[C@H](CN)CC(=O)O

conformer: shape | ΔE (eV)
1: C1-C2-C4-C5 119°; C2-C4-C5-C6 -52°; C4-C5-C6-N7 -59°; C5-C6-N7-H22 -163°; C4-C5-C8-C9 40°; hydrogen bond O11-H···N7 1.74 Å | 0.000
2: C1-C2-C4-C5 -104°; C2-C4-C5-C6 -166°; C4-C5-C6-N7 -167°; C5-C6-N7-H22 -60°; C4-C5-C8-C9 69°; hydrogen bond O11-H···N7 1.87 Å | 0.001
3: C1-C2-C4-C5 -113°; C2-C4-C5-C6 -173°; C4-C5-C6-N7 178°; C5-C6-N7-H22 -162°; C4-C5-C8-C9 69° | 0.055
4: C1-C2-C4-C5 -107°; C2-C4-C5-C6 -177°; C4-C5-C6-N7 62°; C5-C6-N7-H22 54°; C4-C5-C8-C9 -82° | 0.063
5: C1-C2-C4-C5 -119°; C2-C4-C5-C6 -174°; C4-C5-C6-N7 -180°; C5-C6-N7-H22 -69°; C4-C5-C8-C9 -166° | 0.071

### CN(C)[C@H](CO)Cc1ccc(N)cc1

1: C1-N2-C4-C5 76°; N2-C4-C5-O6 49°; C4-C5-O6-H24 -34°; N2-C4-C7-C8 -169°; C4-C7-C8-C9 -106°; hydrogen bond O6-H···N2 2.12 Å | 0.000
2: C1-N2-C4-C5 78°; N2-C4-C5-O6 48°; C4-C5-O6-H24 -33°; N2-C4-C7-C8 -64°; C4-C7-C8-C9 -64°; hydrogen bond O6-H···N2 2.09 Å | 0.012
3: C1-N2-C4-C5 167°; N2-C4-C5-O6 -55°; C4-C5-O6-H24 38°; N2-C4-C7-C8 176°; C4-C7-C8-C9 -97°; hydrogen bond O6-H···N2 2.21 Å | 0.044
4: C1-N2-C4-C5 64°; N2-C4-C5-O6 50°; C4-C5-O6-H24 -29°; N2-C4-C7-C8 67°; C4-C7-C8-C9 -106°; hydrogen bond O6-H···N2 2.12 Å | 0.122
5: C1-N2-C4-C5 171°; N2-C4-C5-O6 -54°; C4-C5-O6-H24 35°; N2-C4-C7-C8 -89°; C4-C7-C8-C9 129°; hydrogen bond O6-H···N2 2.19 Å | 0.130

### NC(O)(O)CS

1: H7-N1-C2-O3 170°; N1-C2-O3-H9 -170°; N1-C2-O4-H10 -52°; N1-C2-C5-S6 174°; C2-C5-S6-H13 62° | 0.000
2: H7-N1-C2-O3 -86°; N1-C2-O3-H9 71°; N1-C2-O4-H10 165°; N1-C2-C5-S6 -171°; C2-C5-S6-H13 -63° | 0.035
3: H7-N1-C2-O3 -65°; N1-C2-O3-H9 -39°; N1-C2-O4-H10 171°; N1-C2-C5-S6 -177°; C2-C5-S6-H13 -60° | 0.060
4: H7-N1-C2-O3 -39°; N1-C2-O3-H9 140°; N1-C2-O4-H10 25°; N1-C2-C5-S6 62°; C2-C5-S6-H13 57° | 0.067
5: H7-N1-C2-O3 34°; N1-C2-O3-H9 72°; N1-C2-O4-H10 168°; N1-C2-C5-S6 -173°; C2-C5-S6-H13 118° | 0.111